## Calculated bond lengths and angles (isolated molecules, atoms numbered as in the SMILES, hydrogens last)

### COc1cc(C(=O)O)n[nH]1

| bond | length (Å) |
| --- | --- |
| C1-O2 | 1.425 |
| O2-C3 | 1.335 |
| C3:C4 | 1.377 |
| C4:C5 | 1.410 |
| C5-C6 | 1.480 |
| C6=O7 | 1.200 |
| C6-O8 | 1.342 |
| C5:N9 | 1.327 |
| N9:N10 | 1.345 |
| N10:C3 | 1.353 |

| angle | value (degrees) |
| --- | --- |
| C1-O2-C3 | 113.7 |
| O2-C3-C4 | 134.2 |
| O2-C3-N10 | 118.2 |
| C4-C3-N10 | 107.6 |
| C3-C4-C5 | 103.2 |
| C4-C5-C6 | 127.8 |
| C4-C5-N9 | 112.8 |
| C6-C5-N9 | 119.4 |
| C5-C6-O7 | 123.3 |
| C5-C6-O8 | 114.4 |
| O7-C6-O8 | 122.3 |
| C5-N9-N10 | 104.2 |
| N9-N10-C3 | 112.3 |

### COc1cc([C@H]2CO2)[nH]n1

| bond | length (Å) |
| --- | --- |
| C1-O2 | 1.424 |
| O2-C3 | 1.341 |
| C3:C4 | 1.412 |
| C4:C5 | 1.376 |
| C5-C6 | 1.472 |
| C6-C7 | 1.466 |
| C7-O8 | 1.431 |
| C5:N9 | 1.348 |
| N9:N10 | 1.356 |
| N10:C3 | 1.323 |
| O8-C6 | 1.430 |

| angle | value (degrees) |
| --- | --- |
| C1-O2-C3 | 114.5 |
| O2-C3-C4 | 124.1 |
| O2-C3-N10 | 123.0 |
| C4-C3-N10 | 112.9 |
| C3-C4-C5 | 103.6 |
| C4-C5-C6 | 132.3 |
| C4-C5-N9 | 107.0 |
| C6-C5-N9 | 120.7 |
| C5-C6-C7 | 120.9 |
| C5-C6-O8 | 114.6 |
| C7-C6-O8 | 59.2 |
| C6-C7-O8 | 59.1 |
| C7-O8-C6 | 61.7 |
| C5-N9-N10 | 112.9 |

### COc1cc([S@](C)=O)[nH]n1

| bond | length (Å) |
| --- | --- |
| C1-O2 | 1.425 |
| O2-C3 | 1.339 |
| C3:C4 | 1.412 |
| C4:C5 | 1.378 |
| C5-S6 | 1.773 |
| S6-C7 | 1.797 |
| S6=O8 | 1.484 |
| C5:N9 | 1.343 |
| N9:N10 | 1.351 |
| N10:C3 | 1.327 |

| angle | value (degrees) |
| --- | --- |
| C1-O2-C3 | 114.7 |
| O2-C3-C4 | 124.1 |
| O2-C3-N10 | 123.0 |
| C4-C3-N10 | 112.9 |
| C3-C4-C5 | 102.9 |
| C4-C5-S6 | 135.1 |
| C4-C5-N9 | 107.8 |
| S6-C5-N9 | 117.0 |
| C5-S6-C7 | 96.3 |
| C5-S6-O8 | 104.2 |
| C7-S6-O8 | 106.9 |
| C5-N9-N10 | 112.5 |
| N9-N10-C3 | 103.8 |

### COc1cc([S@](C)=O)n[nH]1

| bond | length (Å) |
| --- | --- |
| C1-O2 | 1.424 |
| O2-C3 | 1.337 |
| C3:C4 | 1.379 |
| C4:C5 | 1.410 |
| C5-S6 | 1.780 |
| S6-C7 | 1.796 |
| S6=O8 | 1.482 |
| C5:N9 | 1.323 |
| N9:N10 | 1.354 |
| N10:C3 | 1.349 |

| angle | value (degrees) |
| --- | --- |
| C1-O2-C3 | 113.7 |
| O2-C3-C4 | 133.9 |
| O2-C3-N10 | 118.4 |
| C4-C3-N10 | 107.7 |
| C3-C4-C5 | 102.6 |
| C4-C5-S6 | 124.2 |
| C4-C5-N9 | 113.8 |
| S6-C5-N9 | 122.0 |
| C5-S6-C7 | 95.6 |
| C5-S6-O8 | 105.5 |
| C7-S6-O8 | 107.6 |
| C5-N9-N10 | 103.3 |
| N9-N10-C3 | 112.6 |

### COc1cc(S)[nH]n1

| bond | length (Å) |
| --- | --- |
| C1-O2 | 1.424 |
| O2-C3 | 1.340 |
| C3:C4 | 1.410 |
| C4:C5 | 1.378 |
| C5-S6 | 1.750 |
| C5:N7 | 1.353 |
| N7:N8 | 1.350 |
| N8:C3 | 1.326 |

| angle | value (degrees) |
| --- | --- |
| C1-O2-C3 | 114.7 |
| O2-C3-C4 | 124.4 |
| O2-C3-N8 | 122.9 |
| C4-C3-N8 | 112.8 |
| C3-C4-C5 | 103.8 |
| C4-C5-S6 | 131.5 |
| C4-C5-N7 | 106.8 |
| S6-C5-N7 | 121.7 |
| C5-N7-N8 | 113.0 |
| N7-N8-C3 | 103.7 |